# Proton affinities (computed, isolated molecules, 298.15 K, machine-learned potential, ±0.02 eV)

## COc1ccnc(CN)n1

ion formed	atom	proton affinity (eV)
COc1cc[nH+]c(CN)n1	N	10.120
COc1ccnc(C[NH3+])n1	N	9.867
COc1ccnc(CN)[nH+]1	N	9.828
C[OH+]c1ccnc(CN)n1	O	7.759

## CC(=O)N1CC(S)CC1=O

ion formed	atom	proton affinity (eV)
CC(=[OH+])N1CC(S)CC1=O	O	9.141
CC(=O)N1CC(S)CC1=[OH+]	O	9.097
CC(=O)N1CC([SH2+])CC1=O	S	7.914

## N#Cc1ccc2cccc(C#N)c2c1

ion formed	atom	proton affinity (eV)
N#Cc1cccc2ccc(C#[NH+])cc12	N	8.386
N#Cc1ccc2cccc(C#[NH+])c2c1	N	8.282

## OB(O)c1ccnc2cccnc12

ion formed	atom	proton affinity (eV)
OB(O)c1ccnc2ccc[nH+]c12	N	9.730
OB(O)c1cc[nH+]c2cccnc12	N	9.606

## O=Cc1cc2cccc(-c3ccccc3)c2[nH]1

ion formed	atom	proton affinity (eV)
[OH+]=Cc1cc2cccc(-c3ccccc3)c2[nH]1	O	9.177

## COC(=O)Cc1cc(Br)nc(N(C)C2CCCCC2)c1B(O)O

ion formed	atom	proton affinity (eV)
COC(=O)Cc1cc(Br)[nH+]c(N(C)C2CCCCC2)c1B(O)O	N	9.933
COC(=O)Cc1cc(Br)nc([NH+](C)C2CCCCC2)c1B(O)O	N	9.870
COC(=[OH+])Cc1cc(Br)nc(N(C)C2CCCCC2)c1B(O)O	O	9.309

## O=C1C=CCC(CCO)C1

ion formed	atom	proton affinity (eV)
OCCC1CC=CC(=[OH+])C1	O	9.238
O=C1C=CCC(CC[OH2+])C1	O	8.025